# Isomers, computed (gas phase, 298.15 K)

## C2H6ClNSi (±0.6 kJ/mol)

isomer	relative enthalpy (kJ/mol)
[SiH3]/C=N\CCl	0.0
[SiH3]/C=N/CCl	1.2

## C7H11NS (±0.8 kJ/mol)

isomer	relative enthalpy (kJ/mol)
N#C[C@H]1CCCC[C@@H]1S	0.0
N#C[C@H]1CCCC[C@H]1S	4.1

## C13H16ClN5O2S (±1.3 kJ/mol)

isomer	relative enthalpy (kJ/mol)
CN[C@]12N[C@H](Cc3nc([C@H](N)Cl)c4nocc4c3O)[C@H]1CS2	0.0
CN[C@]12N[C@@H](Cc3nc([C@H](N)Cl)c4nocc4c3O)[C@H]1CS2	14.1